Conformers, calculated (gas phase, atoms numbered as in the SMILES, hydrogens last, from a machine-learned potential, ±0.004 eV)

C1C[C@@H]2CCS[C@H]2[C@H](Cc2nnn[nH]2)C1:

| conformer | shape | ΔE (eV) |
| --- | --- | --- |
| 1 | C7-C8-C9-C10 -52°; C8-C9-C10-N11 -98°; C4 on C3 equatorial; S6 on C7 equatorial; C9 on C8 equatorial | 0.000 |
| 2 | C7-C8-C9-C10 106°; C8-C9-C10-N11 125°; C4 on C3 equatorial; S6 on C7 equatorial; C9 on C8 equatorial | 0.112 |
| 3 | C7-C8-C9-C10 170°; C8-C9-C10-N11 90°; C4 on C3 equatorial; S6 on C7 equatorial; C9 on C8 equatorial | 0.124 |
| 4 | C7-C8-C9-C10 177°; C8-C9-C10-N11 -34°; C4 on C3 equatorial; S6 on C7 equatorial; C9 on C8 equatorial | 0.144 |

C1C[C@@H]2CCS[C@@H]2CCN1:

| conformer | shape | ΔE (eV) |
| --- | --- | --- |
| 1 | differs in other angles | 0.000 |
| 2 | differs in other angles | 0.023 |
| 3 | differs in other angles | 0.084 |
| 4 | differs in other angles | 0.111 |
| 5 | differs in other angles | 0.115 |

C1C[C@@H]2CCS[C@H]2CS1:

| conformer | shape | ΔE (eV) |
| --- | --- | --- |
| 1 | C4 on C3 equatorial; S6 on C7 equatorial | 0.000 |
| 2 | differs in other angles | 0.241 |

C1C[C@@H]2CCS[C@@H]3CCC[C@@H]3[C@@H]2C1:

| conformer | shape | ΔE (eV) |
| --- | --- | --- |
| 1 | differs in other angles | 0.000 |
| 2 | differs in other angles | 0.054 |
| 3 | differs in other angles | 0.125 |